Deprotonation enthalpies (computed, gas phase, 298.15 K, ±0.02 eV)

C#CC(O)C=CN(C)C

ion formed: atom | deprotonation enthalpy (eV)
C#CC([O-])C=CN(C)C: O | 16.038
[C-]#CC(O)C=CN(C)C: C | 16.129

C#CC(O)C=CNC(C)=O

C#CC(O)C=C[N-]C(C)=O: N | 15.057
C#CC(O)C=CNC([CH2-])=O: C | 15.746
[C-]#CC(O)C=CNC(C)=O: C | 15.799

C#CC(O)C=Cc1ccc([N+](=O)[O-])cc1

C#CC([O-])C=Cc1ccc([N+](=O)[O-])cc1: O | 15.320
[C-]#CC(O)C=Cc1ccc([N+](=O)[O-])cc1: C | 15.667

C#CC=CC(O)C(C)(C)C

C#CC=CC([O-])C(C)(C)C: O | 15.737
[C-]#CC=CC(O)C(C)(C)C: C | 15.809

C#CC=CC(O)C(F)F

C#CC=CC([O-])C(F)F: O | 15.408
[C-]#CC=CC(O)C(F)F: C | 15.654

C#CC=CC(O)C=O

C#CC=C[C-](O)C=O: C | 14.440
C#CC=CC([O-])C=O: O | 15.418
[C-]#CC=CC(O)C=O: C | 15.720

C#CCC(O)C=CN

C#CCC([O-])C=CN: O | 15.802
C#CCC(O)C=C[NH-]: N | 15.803
[C-]#CCC(O)C=CN: C | 16.092

C#CCC(O)C=COc1ccccc1

C#CCC([O-])C=COc1ccccc1: O | 15.674
[C-]#CCC(O)C=COc1ccccc1: C | 15.873

C#CCC(O)C=Cc1ccc(C)cc1

C#CCC([O-])C=Cc1ccc(C)cc1: O | 15.720
[C-]#CCC(O)C=Cc1ccc(C)cc1: C | 16.013

C#CCC(O)C=Cc1cccs1

C#CCC([O-])C=Cc1cccs1: O | 15.703
[C-]#CCC(O)C=Cc1cccs1: C | 15.980

C#CCC=CC(O)C=C

C#CCC=CC([O-])C=C: O | 15.942
[C-]#CCC=CC(O)C=C: C | 16.299

C=C(C)C(O)C=CC(C)C

C=C(C)C([O-])C=CC(C)C: O | 15.986